**Calculated isomers (gas phase, 298.15 K)**

C12H20O3 (±0.2 kcal/mol)

isomer: ΔH relative to the lowest isomer listed (kcal/mol)
- COC(=O)[C@H]1C[C@H](C(C)(C)C)CCC1=O: 0.3
- COC(=O)[C@H]1C[C@@H](C(C)(C)C)CCC1=O: 0.0

C6H11NO2 (±0.19 kcal/mol)

- NC[C@H]1CC[C@H]1C(=O)O: 1.6
- NC[C@H]1CC[C@@H]1C(=O)O: 0.0

C16H22 (±0.3 kcal/mol)

- CC(C)(C)c1cccc(/C=C/CC2CC2)c1: 0.0
- CC(C)(C)c1cccc(/C=C\CC2CC2)c1: 1.6

C5H10FN (±0.3 kcal/mol)

- FCNCC1CC1: 29.0
- CCC/N=C/CF: 22.2
- N[C@H](F)CC1CC1: 19.2
- CC(C)[C@H]1N[C@H]1F: 28.0
- F[C@H]1CCCCN1: 0.0

C7H11FO3 (±0.5 kcal/mol)

- C[C@H](CC=O)OC(=O)CCF: 17.1
- CC(=O)CCOC(=O)CCF: 13.1
- CC(=O)CC[C@H](CF)C(=O)O: 3.9
- CC(=O)C[C@H](F)CCC(=O)O: 0.0
- COC(=O)[C@H](CC=O)CCF: 21.1
- C=CCCOC(=O)OCCF: 29.7
- C[C@H](C[C@@H]1CO1)OC(=O)CF: 43.4
- O=CC[C@H](CCF)CC(=O)O: 11.1
- CC(=O)CC(=O)O[C@H](C)CF: 12.4
- CC(=O)C[C@H](CCF)C(=O)O: 3.5
- CC(=O)O[C@H](CC=O)CCF: 16.9
- CC(=O)C[C@H](F)COC(C)=O: 10.0

C11H7NO (±0.6 kcal/mol)

- c1cc2ccc3occc3c2cn1: 0.0
- c1ccc2c(c1)ccc1conc12: 22.4

C14H18O (±0.2 kcal/mol)

- C=C[C@@H](C[C@@H](C=C)C(=C)C)c1ccco1: 0.4
- C=C[C@H](C[C@@H](C=C)c1ccco1)C(=C)C: 0.0

C2HNO2 (±0.15 kcal/mol)

- N#C/C=[O+]/[O-]: 0.4
- N#C/C=[O+]\[O-]: 0.0